Isomers (computed, isolated molecules, 298.15 K, machine-learned potential, ±1 kJ/mol):

C11H16N4O2S:

isomer: relative enthalpy (kJ/mol)
CC(C)[C@@]1(/C(C=O)=N\c2nnns2)CCCCO1: 1.2
CC(C)[C@@]1(/C(C=O)=N/c2nnns2)CCCCO1: 0.0

C8H17NO3Si:

CO/C(CC(=O)O)=N/C[Si](C)(C)C: 0.0
CO/C(CC(=O)O)=N\C[Si](C)(C)C: 2.3

C9H12N2O3S:

Oc1nc([C@@H](O)[C@@H]2C[C@@H]3OCN[C@H]23)cs1: 7.6
Oc1nc([C@@H](O)[C@@H]2C[C@H]3OCN[C@H]23)cs1: 142.3
Oc1nc([C@@H](O)[C@@H]2C[C@H]3OCN[C@@H]23)cs1: 0.0
Oc1nc([C@@H](O)[C@@H]2C[C@@H]3OCN[C@@H]23)cs1: 137.0

C5H2ClNO:

C#Cc1cc(Cl)no1: 215.6
C#Cc1coc(Cl)n1: 120.3
C#Cc1nc(Cl)co1: 123.1
N#Cc1ccc(Cl)o1: 0.7
N#Cc1cocc1Cl: 0.0
C#Cc1cc(Cl)on1: 219.8

C7H9ClO:

C#C[C@@H]1CCC[C@H](Cl)O1: 12.6
C#C[C@@H]1CCC[C@@H](Cl)O1: 0.0

C9H8N2O4:

O=C(O)/C=N/Cc1ccc([N+](=O)[O-])cc1: 0.0
O=C(O)/C=N\Cc1ccc([N+](=O)[O-])cc1: 13.9